Computed positions (Å), relaxed molecules. Atoms in no particular order

atom x y z
O1 -1.55 0.69 0.61
O2 -1.18 -1.55 1.15
H3 0.03 -0.63 2.57
S4 2.16 0.52 1.09
C5 0.10 -1.30 1.71
H6 -1.22 2.79 -0.83
H7 -2.98 -0.79 0.78
C8 2.21 -0.38 -1.29
H9 0.46 -2.27 2.06
H10 0.57 -1.87 -1.07
H11 0.19 1.75 -1.06
H12 2.47 -0.53 -2.33
H13 3.62 1.21 -0.73
C14 -1.62 0.70 -0.74
C15 -0.87 1.87 -1.30
O16 -2.19 -0.14 -1.38
C17 2.82 0.53 -0.49
H18 -2.20 -0.17 2.29
C19 1.05 -0.74 0.69
H20 -1.01 1.91 -2.37
C21 1.19 -1.11 -0.62
C22 -2.05 -0.48 1.25

SMILES: CC(=O)OCOCc1cccs1

atom x y z
H1 1.02 -1.30 -1.69
H2 -0.66 3.05 1.70
C3 1.60 0.32 -2.90
H4 1.67 1.40 -3.01
C5 0.01 0.22 0.43
C6 1.07 -0.22 -1.80
H7 -2.30 -1.04 1.19
H8 1.97 -0.29 -3.71
O9 -0.37 2.50 0.96
C10 0.57 0.62 -0.73
C11 -0.19 -1.23 0.77
C12 -1.45 -1.65 1.49
O13 0.64 -2.06 0.43
C14 -0.45 1.23 1.41
H15 -1.31 -1.50 2.56
H16 0.64 1.68 -0.90
O17 -0.84 0.97 2.52
H18 -1.63 -2.70 1.28

SMILES: C=C/C=C(\C(C)=O)C(=O)O

atom x y z
H1 2.18 0.63 -1.04
Cl2 3.22 -0.63 0.65
O3 0.30 -1.24 0.71
S4 -2.50 0.45 0.89
C5 1.95 0.39 -0.01
O6 -0.28 0.46 -0.67
H7 -1.65 -1.08 -0.75
C8 -1.63 -0.01 -0.62
H9 -1.98 -0.52 1.64
H10 -2.13 0.49 -1.44
H11 1.92 1.32 0.56
C12 0.59 -0.26 0.08

SMILES: O=C(CCl)OCS

atom x y z
C1 -1.50 0.05 -1.26
H2 1.72 0.22 0.65
H3 -3.40 -0.40 -2.89
C4 3.55 1.56 2.11
N5 -1.71 -1.12 -1.91
O6 3.29 0.30 2.76
H7 -1.43 -2.66 -0.48
H8 -2.91 -2.03 -3.34
H9 -3.73 -1.76 -1.80
O10 0.44 2.96 1.36
H11 -2.10 0.90 -1.58
C12 -3.01 -1.34 -2.51
C13 1.21 0.69 1.49
H14 1.79 1.66 3.39
H15 0.03 -2.05 -1.26
N16 -0.62 0.16 -0.33
H17 3.84 1.48 1.07
O18 -0.58 1.54 0.04
H19 0.56 -0.08 1.92
H20 -1.09 -3.08 -2.18
C21 0.35 1.82 0.99
H22 4.11 2.27 2.70
C23 -1.01 -2.29 -1.43
C24 2.20 1.19 2.50

SMILES: CN(C)/C=N/OC(=O)C[C@@H]1CO1

atom x y z
H1 -0.05 -2.59 1.08
H2 1.86 0.24 1.76
C3 -1.57 0.79 -0.74
C4 -0.48 -1.67 0.71
C5 -0.31 0.71 0.08
H6 0.14 0.18 -2.04
H7 2.05 -1.47 1.34
H8 -2.10 -0.13 -0.96
H9 -1.53 -1.69 0.46
H10 -0.10 1.59 0.69
C11 1.70 -0.51 0.98
H12 -2.18 1.66 -0.62
Br13 0.27 2.69 -2.04
C14 0.25 -0.56 0.60
H15 2.30 -0.21 0.12
C16 -0.24 0.97 -1.40

SMILES: C=C(C)[C@@H]1C[C@H]1Br

atom x y z
H1 0.11 1.07 1.30
N2 -1.44 0.22 0.07
H3 -1.49 0.07 -0.93
F4 1.09 1.72 -1.07
H5 -1.05 -1.16 1.69
F6 0.76 -0.33 -1.61
C7 1.01 0.48 -0.58
C8 -0.05 0.39 0.47
H9 -0.43 -1.73 0.06
C10 -0.72 -0.90 0.69
F11 2.21 0.17 -0.09

SMILES: FC(F)(F)[C@@H]1CN1

atom x y z
C1 -0.18 -2.67 0.93
H2 0.84 -1.41 -1.86
H3 -0.50 -3.37 0.17
O4 0.36 3.16 -0.19
H5 0.61 0.46 1.01
H6 0.09 -3.21 1.84
H7 0.33 3.02 -1.15
H8 -0.96 -1.95 1.15
H9 -0.56 2.41 1.42
S10 -0.42 0.88 -2.37
N11 0.78 -0.98 -0.95
N12 0.06 0.85 0.25
H13 -1.46 2.19 -0.10
S14 1.33 -1.82 0.41
C15 -0.47 2.19 0.37
C16 0.16 0.24 -0.94

SMILES: CSNC(=S)NCO

atom x y z
H1 -0.07 -1.76 2.13
C2 -0.96 1.08 -2.73
O3 -0.42 -0.98 0.32
H4 1.05 -0.81 -2.63
H5 0.22 1.03 4.22
O6 2.15 0.65 3.81
H7 -1.63 1.82 -2.30
H8 0.10 -2.12 -1.91
H9 2.66 0.11 3.21
C10 -0.41 0.19 -0.49
H11 -1.88 -0.61 -1.79
H12 0.58 -0.69 4.07
H13 -1.06 0.95 -0.05
H14 0.61 0.59 -0.53
H15 -1.32 0.85 -3.73
C16 -0.03 -0.82 1.60
H17 -0.32 -1.49 -3.51
C18 -0.88 -0.18 -1.88
C19 0.78 0.30 3.64
C20 0.36 0.31 2.21
H21 0.41 1.26 1.68
H22 0.02 1.54 -2.83
C23 0.04 -1.21 -2.52

SMILES: CC(C)CO/C=C/CO